Calculated forces (eV/Å, ±0.009) and positions (Å), a distorted molecule. Atoms in the order of the SMILES, hydrogens last

## COC[C@@H](O)[C@H](O)COc1ccccc1

Energy above the relaxed shape: 0.303 eV

31
forces, positions
C -0.025 0.007 -0.004 3.287 -4.037 0.501
O 0.022 -0.008 0.006 2.141 -3.252 0.252
C -0.047 -0.061 -0.036 2.231 -1.978 0.858
C 0.396 -0.270 0.065 0.900 -1.296 0.638
O 0.001 -0.010 -0.001 -0.152 -2.117 1.129
C 0.517 -0.968 -0.264 0.802 0.018 1.396
O -0.112 0.140 -0.173 0.763 -0.214 2.790
C -0.254 4.366 2.719 -0.417 0.723 0.924
O 0.281 -0.379 -1.136 -0.266 1.160 -0.378
C -0.090 -0.032 0.067 -1.272 1.864 -0.967
C 0.016 0.012 0.042 -1.102 2.146 -2.323
C -0.007 0.030 -0.021 -2.069 2.862 -3.006
C 0.021 -0.028 0.035 -3.217 3.307 -2.351
C 0.035 -0.002 -0.008 -3.379 3.022 -1.004
C -0.001 -0.035 0.045 -2.413 2.301 -0.301
H 0.002 -0.015 -0.006 3.141 -4.991 0.005
H 0.013 0.001 -0.003 4.183 -3.556 0.101
H 0.012 -0.001 0.012 3.422 -4.200 1.573
H -0.003 0.004 -0.007 2.430 -2.081 1.930
H 0.004 0.004 0.002 3.036 -1.391 0.402
H 0.006 0.002 0.015 0.763 -1.106 -0.430
H 0.003 0.021 0.007 0.055 -3.015 0.851
H -0.101 0.066 -0.028 1.691 0.617 1.192
H -0.020 -0.028 0.008 0.193 -0.981 2.910
H -0.745 -0.887 -0.190 -1.324 0.208 1.128
H 0.059 -1.913 -1.116 -0.491 1.707 1.610
H 0.016 -0.012 -0.015 -0.207 1.794 -2.816
H 0.004 -0.006 0.007 -1.930 3.075 -4.057
H -0.009 0.007 -0.014 -3.970 3.866 -2.885
H -0.013 -0.001 0.005 -4.262 3.361 -0.481
H 0.016 -0.006 -0.012 -2.561 2.092 0.747